Reaction enthalpies from bond strengths, calculated (isolated molecules, 298.15 K, bond dissociation enthalpies in kcal/mol, machine-learned potential, ±0.5 kcal/mol)

CC1CCCc2nc[nH]c21 + water, O → methanol, CO + c1nc2c([nH]1)CCCC2; broken C-C in CC1CCCc2nc[nH]c21 75.7, O-H in water, O 118.6; formed C-O in methanol, CO 91.8, C-H in c1nc2c([nH]1)CCCC2 85.8; ΔH 194.3 - 177.6 = 16.7 kcal/mol